Computed proton affinities of Fc1ccc2nc(C3CC3)[nH]c2c1 (gas phase, 298.15 K, machine-learned potential, ±2 kJ/mol)

ion formed	atom	proton affinity (kJ/mol)
Fc1ccc2[nH+]c(C3CC3)[nH]c2c1	N	967.5